# Proton affinities (computed, gas phase, 298.15 K, from a machine-learned potential, ±0.5 kcal/mol)

## C#CC1CCC1NN

ion formed	atom	proton affinity (kcal/mol)
C#CC1CCC1[NH2+]N	N	221.2
C#CC1CCC1N[NH3+]	N	217.7

## C#CC1CCCCS1

ion formed	atom	proton affinity (kcal/mol)
C#CC1CCCC[SH+]1	S	203.0

## C#CC1CCCN1

ion formed	atom	proton affinity (kcal/mol)
C#CC1CCC[NH2+]1	N	224.5